**Geometry and vibrations (computed, isolated molecules, Å, at the energy minimum)**

**CC/N=C(/C[SiH3])OC, C5H13NOSi**

Harmonic vibrations (cm^-1): 36, 61, 98, 98, 176, 194, 194, 245, 280, 288, 368, 482, 515, 562, 602, 665, 776, 795, 823, 852, 940, 954, 961, 983, 1083, 1116, 1140, 1153, 1156, 1167, 1179, 1222, 1306, 1315, 1386, 1420, 1444, 1485, 1488, 1497, 1512, 1512, 1512, 1728, 2216, 2278, 2286, 3018, 3035, 3043, 3045, 3055, 3080, 3119, 3122, 3126, 3159
Zero-point energy: 457 kJ/mol
Entropy at 298.15 K (vibrations below 60 cm^-1 counted as 60): 431.8 J/(mol K)
Rotational constants (GHz): 1.576, 1.344, 0.745

21
C5H13NOSi
H 0.148 -2.377 -0.649
C 0.775 -1.539 -0.335
C -0.833 1.766 0.325
H 0.401 3.360 -0.428
H -1.558 -1.934 2.731
N -0.016 0.714 -0.267
H 2.676 0.181 -1.418
C -0.645 3.058 -0.445
H 0.833 -0.427 -2.885
C -0.869 -1.988 1.895
C -0.055 -0.442 0.253
H -0.939 2.927 -1.484
H 2.526 -2.018 -2.334
H -1.244 3.858 -0.012
H -1.884 1.465 0.318
H -0.558 1.901 1.374
O -0.846 -0.682 1.335
Si 1.734 -0.877 -1.814
H 1.471 -1.940 0.406
H 0.114 -2.285 2.257
H -1.231 -2.723 1.177

**CC/N=C(\C[SiH3])OC, C5H13NOSi**

Harmonic vibrations (cm^-1): 38, 67, 103, 108, 164, 180, 191, 230, 308, 315, 376, 476, 524, 561, 602, 672, 796, 804, 832, 873, 942, 963, 966, 970, 1051, 1106, 1130, 1143, 1158, 1185, 1193, 1233, 1318, 1322, 1392, 1419, 1453, 1479, 1489, 1492, 1496, 1510, 1512, 1721, 2254, 2257, 2272, 2994, 3032, 3044, 3056, 3067, 3123, 3127, 3129, 3135, 3166
Zero-point energy: 458 kJ/mol
Entropy at 298.15 K (vibrations below 60 cm^-1 counted as 60): 429.8 J/(mol K)
Rotational constants (GHz): 1.723, 1.216, 0.791

21
C5H13NOSi
H -3.381 1.678 -0.025
H 1.504 0.807 -2.944
H 0.890 -0.844 -2.950
H 0.015 0.870 2.492
Si -0.139 -1.564 2.258
O -1.633 1.020 0.711
C -2.427 1.352 -0.426
C -0.396 0.549 0.439
H 0.569 -1.870 3.515
C 1.347 -0.080 -0.992
H -2.552 0.485 -1.071
N 0.007 0.440 -0.758
C 0.310 0.178 1.704
H -1.957 2.147 -1.001
H 2.092 0.579 -0.531
H 2.613 -0.546 -2.678
H 0.266 -2.539 1.227
H 1.389 0.242 1.572
H -1.593 -1.664 2.474
H 1.467 -1.067 -0.534
C 1.609 -0.173 -2.482

**C/N=C(\CC(F)F)OC, C5H9F2NO**

Harmonic vibrations (cm^-1): 35, 56, 68, 106, 186, 192, 233, 284, 322, 370, 450, 483, 562, 632, 691, 839, 903, 1011, 1096, 1104, 1111, 1119, 1151, 1164, 1186, 1229, 1240, 1306, 1344, 1408, 1431, 1446, 1472, 1481, 1490, 1505, 1510, 1526, 1751, 3022, 3059, 3087, 3091, 3119, 3134, 3139, 3154, 3170
Zero-point energy: 380 kJ/mol
Entropy at 298.15 K (vibrations below 60 cm^-1 counted as 60): 420.9 J/(mol K)
Rotational constants (GHz): 2.246, 1.067, 0.849

18
C5H9F2NO
H 1.377 1.779 -0.932
F 1.030 -2.280 -2.292
H 2.219 1.365 0.571
N 0.108 1.171 0.649
H 1.812 -0.602 -0.493
H -1.711 0.539 2.397
F 0.194 -0.268 -2.465
H -2.964 -0.552 1.737
C 0.822 -1.019 -0.329
C -0.066 -0.056 0.411
H -2.476 0.924 0.852
H -0.774 -1.782 -1.614
C 1.316 1.817 0.156
H 1.297 2.860 0.459
C -2.143 0.113 1.495
H 0.910 -1.937 0.249
O -1.185 -0.698 0.818
C 0.233 -1.373 -1.671

**C/N=C(/C[C@H]1CO1)OC, C6H11NO2**

Harmonic vibrations (cm^-1): 54, 93, 110, 131, 142, 218, 235, 257, 312, 392, 458, 490, 604, 726, 770, 833, 862, 923, 975, 1033, 1087, 1100, 1109, 1112, 1165, 1172, 1181, 1194, 1197, 1239, 1293, 1306, 1375, 1438, 1448, 1482, 1483, 1496, 1509, 1515, 1524, 1534, 1732, 3025, 3044, 3074, 3088, 3123, 3124, 3132, 3133, 3134, 3164, 3225
Zero-point energy: 446 kJ/mol
Entropy at 298.15 K (vibrations below 60 cm^-1 counted as 60): 410.6 J/(mol K)
Rotational constants (GHz): 2.215, 1.359, 1.055

20
C6H11NO2
H 1.920 -1.485 1.394
C 0.387 2.705 0.373
C -1.292 -1.404 -0.498
C -1.613 -0.588 -1.664
H -1.467 0.482 -1.605
C 0.055 0.417 0.604
H -0.207 3.612 0.419
H 3.034 -0.838 0.180
H -1.810 -2.351 -0.390
N -0.489 1.562 0.588
C -0.800 -0.805 0.798
O -0.403 -1.364 -1.618
H 1.171 2.755 1.130
H -0.274 -1.569 1.370
O 1.397 0.291 0.442
C 1.989 -1.004 0.418
H 1.536 -1.627 -0.349
H -1.666 -0.493 1.379
H 0.878 2.650 -0.600
H -2.348 -0.947 -2.371

**C/N=C(\C[C@H]1CO1)OC, C6H11NO2**

Harmonic vibrations (cm^-1): 42, 65, 78, 114, 189, 195, 243, 284, 312, 351, 428, 480, 620, 692, 797, 824, 875, 936, 971, 1045, 1095, 1104, 1122, 1131, 1162, 1166, 1176, 1186, 1229, 1240, 1288, 1304, 1350, 1446, 1452, 1469, 1479, 1489, 1504, 1510, 1529, 1535, 1745, 3020, 3057, 3067, 3092, 3112, 3126, 3130, 3135, 3150, 3167, 3207
Zero-point energy: 446 kJ/mol
Entropy at 298.15 K (vibrations below 60 cm^-1 counted as 60): 417.4 J/(mol K)
Rotational constants (GHz): 2.555, 1.091, 0.866

20
C6H11NO2
C 0.118 2.230 0.466
H 0.650 3.146 0.225
H 3.170 -0.173 1.294
O -1.603 0.105 -1.716
N 1.077 1.134 0.489
H -0.629 -1.727 -1.313
C -0.782 -0.542 0.537
H -1.446 0.235 0.909
H 3.082 -0.214 -0.470
O 1.489 -1.106 0.515
C 2.874 -0.775 0.438
H -3.331 -0.374 -0.574
H -0.668 2.083 -0.275
C 0.641 -0.051 0.519
H -0.836 -1.402 1.205
C -2.615 -0.801 -1.264
H -0.342 2.364 1.447
H 3.398 -1.724 0.435
H -3.019 -1.450 -2.029
C -1.228 -0.959 -0.838

**C/N=C(/CCOC)OC, C6H13NO2**

Harmonic vibrations (cm^-1): 42, 70, 92, 111, 115, 134, 204, 219, 228, 251, 282, 330, 439, 541, 591, 643, 817, 824, 995, 1064, 1082, 1094, 1110, 1119, 1171, 1176, 1179, 1186, 1200, 1231, 1233, 1257, 1316, 1362, 1436, 1444, 1479, 1484, 1487, 1495, 1500, 1510, 1514, 1515, 1515, 1528, 1743, 2994, 3018, 3025, 3041, 3049, 3050, 3057, 3087, 3091, 3119, 3133, 3138, 3158
Zero-point energy: 504 kJ/mol
Entropy at 298.15 K (vibrations below 60 cm^-1 counted as 60): 443.6 J/(mol K)
Rotational constants (GHz): 2.681, 0.793, 0.624

22
C6H13NO2
H -1.615 3.263 -1.143
H 1.642 -3.619 -2.374
H 1.805 -1.963 -2.997
H 1.269 -0.506 0.836
H -0.587 -0.948 -1.540
C -1.359 2.798 -0.196
C 0.399 -0.912 -1.068
H -0.301 -1.271 0.914
H 0.205 -2.730 -2.925
H -0.688 -0.408 2.966
C -0.370 0.832 0.546
O 1.012 -2.185 -1.097
H 0.924 0.343 2.907
H -2.265 2.690 0.402
H -0.390 1.129 3.798
C -0.147 0.536 2.922
C 1.171 -2.641 -2.419
C 0.276 -0.511 0.384
H 0.997 -0.182 -1.618
O -0.553 1.319 1.807
N -0.740 1.507 -0.458
H -0.685 3.459 0.352